## Computed conformers (isolated molecules, atoms numbered as in the SMILES, hydrogens last, ±0.4 kJ/mol)

### NCC[C@H](C=O)OC(F)(F)F

conformer: shape | ΔE (kJ/mol)
1: H12-N1-C2-C3 170°; N1-C2-C3-C4 -53°; C2-C3-C4-C5 69°; C3-C4-C5-O6 62°; C3-C4-O7-C8 -146° | 0.00
2: H12-N1-C2-C3 74°; N1-C2-C3-C4 63°; C2-C3-C4-C5 -167°; C3-C4-C5-O6 49°; C3-C4-O7-C8 -138° | 4.01
3: H12-N1-C2-C3 172°; N1-C2-C3-C4 177°; C2-C3-C4-C5 61°; C3-C4-C5-O6 39°; C3-C4-O7-C8 -107° | 15.13
4: H12-N1-C2-C3 171°; N1-C2-C3-C4 79°; C2-C3-C4-C5 65°; C3-C4-C5-O6 39°; C3-C4-O7-C8 -106° | 15.53
5: H12-N1-C2-C3 170°; N1-C2-C3-C4 179°; C2-C3-C4-C5 -174°; C3-C4-C5-O6 -117°; C3-C4-O7-C8 -143° | 17.43

### NCC[C@H](C=O)c1ccccc1

1: H13-N1-C2-C3 -174°; N1-C2-C3-C4 60°; C2-C3-C4-C5 -175°; C3-C4-C5-O6 -1°; C3-C4-C7-C8 -107° | 0.00
2: H13-N1-C2-C3 -72°; N1-C2-C3-C4 -62°; C2-C3-C4-C5 -70°; C3-C4-C5-O6 -10°; C3-C4-C7-C8 -111° | 2.35
3: H13-N1-C2-C3 177°; N1-C2-C3-C4 -179°; C2-C3-C4-C5 -175°; C3-C4-C5-O6 -3°; C3-C4-C7-C8 -117° | 6.53
4: H13-N1-C2-C3 -63°; N1-C2-C3-C4 179°; C2-C3-C4-C5 -73°; C3-C4-C5-O6 -11°; C3-C4-C7-C8 66° | 6.95
5: H13-N1-C2-C3 179°; N1-C2-C3-C4 177°; C2-C3-C4-C5 -177°; C3-C4-C5-O6 -7°; C3-C4-C7-C8 65° | 7.15